# Computed interaction energies (isolated molecules, molecules kept rigid in the shapes that they have in contact, zero with the same shapes far apart, from a machine-learned potential, ±0.4 kJ/mol)

## CCN(C)N=O and COC, N···C

distance (Å): interaction energy (kJ/mol)
- 2.99: -12
- 3.19: -18
- 3.39: -19
- 3.59: -19
- 3.79: -17
- 4.09: -14
- 4.39: -11
- 4.89: -7
- 5.39: -5
- 6.39: -2
- 7.39: -1
- 9.39: -1

## OC=O and NO, H···N

- 1.32: -14
- 1.52: -60
- 1.72: -70
- 1.92: -65
- 2.12: -55
- 2.42: -40
- 2.72: -28
- 3.22: -15
- 3.72: -8
- 4.72: -3
- 5.72: -1
- 7.72: 0

## Cc1cccs1 and c1ccoc1, S···C

- 3.24: -8
- 3.44: -15
- 3.64: -16
- 3.84: -16
- 4.04: -14
- 4.34: -11
- 4.64: -8
- 5.14: -5
- 5.64: -3
- 6.64: -1
- 7.64: -1
- 9.64: 0

## C=CC[SiH2]C and N, Si···N

- 3.18: -7
- 3.38: -11
- 3.58: -12
- 3.78: -11
- 3.98: -10
- 4.28: -8
- 4.58: -6
- 5.08: -4
- 5.58: -3
- 6.58: -1
- 7.58: -1
- 9.58: 0

## C#CC/C=N/C and CC(N)=O, N···H

- 1.61: -12
- 1.81: -29
- 2.01: -33
- 2.21: -31
- 2.41: -27
- 2.71: -20
- 3.01: -15
- 3.51: -8
- 4.01: -5
- 5.01: -2
- 6.01: -1
- 8.01: 0

## C/N=C/[N+](=O)[O-] and CN, C···N

- 2.60: -10
- 2.80: -22
- 3.00: -24
- 3.20: -23
- 3.40: -20
- 3.70: -15
- 4.00: -11
- 4.50: -6
- 5.00: -4
- 6.00: -1
- 7.00: -1
- 9.00: 0